# Calculated enthalpies of homolysis (isolated molecules, 298.15 K, machine-learned potential, ±2 kJ/mol)

## COC(=O)C(N)C(=O)NCC(C)C

| bond | radicals formed | enthalpy of homolysis (kJ/mol) |
| --- | --- | --- |
| C-C | COC(=O)[CH]N + CC(C)CN[C]=O | 290.3 |
| C-H | COC(=O)[C](N)C(=O)NCC(C)C + hydrogen atom, [H] | 297.4 |
| C-N | COC(=O)[CH]C(=O)NCC(C)C + amino radical, [NH2] | 329.2 |
| C-C | CO[C]=O + CC(C)CNC(=O)[CH]N | 336.9 |
| C-C | [CH2]NC(=O)C(N)C(=O)OC + isopropyl radical, C[CH]C | 343.5 |
| C-O | methyl radical, [CH3] + CC(C)CNC(=O)C(N)C([O])=O | 369.4 |
| C-C | C[CH]CNC(=O)C(N)C(=O)OC + methyl radical, [CH3] | 375.7 |
| C-H | COC(=O)C(N)C(=O)N[CH]C(C)C + hydrogen atom, [H] | 391.9 |
| C-H | COC(=O)C(N)C(=O)NC[C](C)C + hydrogen atom, [H] | 407.8 |
| C-N | COC(=O)C(N)[C]=O + CC(C)C[NH] | 417.9 |
| C-H | [CH2]OC(=O)C(N)C(=O)NCC(C)C + hydrogen atom, [H] | 418.4 |
| C-N | COC(=O)C(N)C([NH])=O + [CH2]C(C)C | 419.7 |
| C-O | methoxy radical, C[O] + CC(C)CNC(=O)C(N)[C]=O | 425.1 |
| N-H | COC(=O)C([NH])C(=O)NCC(C)C + hydrogen atom, [H] | 426.1 |
| C-H | [CH2]C(C)CNC(=O)C(N)C(=O)OC + hydrogen atom, [H] | 426.4 |
| N-H | COC(=O)C(N)C(=O)[N]CC(C)C + hydrogen atom, [H] | 462.2 |

## COC(=O)C(N)C(=O)NCC(N)=O

| bond | radicals formed | enthalpy of homolysis (kJ/mol) |
| --- | --- | --- |
| C-C | COC(=O)[CH]N + NC(=O)CN[C]=O | 294.9 |
| C-H | COC(=O)[C](N)C(=O)NCC(N)=O + hydrogen atom, [H] | 297.6 |
| C-N | COC(=O)[CH]C(=O)NCC(N)=O + amino radical, [NH2] | 329.9 |
| C-C | CO[C]=O + N[CH]C(=O)NCC(N)=O | 331.7 |
| C-C | [CH2]NC(=O)C(N)C(=O)OC + N[C]=O | 343.5 |
| C-H | COC(=O)C(N)C(=O)N[CH]C(N)=O + hydrogen atom, [H] | 360.5 |
| C-O | methyl radical, [CH3] + NC(=O)CNC(=O)C(N)C([O])=O | 372.5 |
| C-N | COC(=O)C(N)C([NH])=O + [CH2]C(N)=O | 408.5 |
| C-N | COC(=O)C(N)[C]=O + [NH]CC(N)=O | 414.8 |
| C-H | [CH2]OC(=O)C(N)C(=O)NCC(N)=O + hydrogen atom, [H] | 418.9 |
| C-O | methoxy radical, C[O] + NC(=O)CNC(=O)C(N)[C]=O | 425.1 |
| C-N | COC(=O)C(N)C(=O)NC[C]=O + amino radical, [NH2] | 425.1 |
| N-H | COC(=O)C([NH])C(=O)NCC(N)=O + hydrogen atom, [H] | 434.0 |
| N-H | COC(=O)C(N)C(=O)[N]CC(N)=O + hydrogen atom, [H] | 466.0 |
| N-H | COC(=O)C(N)C(=O)NCC([NH])=O + hydrogen atom, [H] | 480.0 |

## COC(=O)C(N)C(=O)NCC1CC1

| bond | radicals formed | enthalpy of homolysis (kJ/mol) |
| --- | --- | --- |
| C-C | COC(=O)[CH]N + O=[C]NCC1CC1 | 289.3 |
| C-H | COC(=O)[C](N)C(=O)NCC1CC1 + hydrogen atom, [H] | 300.7 |
| C-C | CO[C]=O + N[CH]C(=O)NCC1CC1 | 318.5 |
| C-N | COC(=O)[CH]C(=O)NCC1CC1 + amino radical, [NH2] | 329.4 |
| C-O | methyl radical, [CH3] + NC(C([O])=O)C(=O)NCC1CC1 | 371.4 |
| C-C | [CH2]NC(=O)C(N)C(=O)OC + [CH]1CC1 | 386.3 |
| C-H | COC(=O)C(N)C(=O)N[CH]C1CC1 + hydrogen atom, [H] | 386.5 |
| C-N | COC(=O)C(N)C([NH])=O + [CH2]C1CC1 | 405.9 |
| C-N | COC(=O)C(N)[C]=O + [NH]CC1CC1 | 417.4 |
| C-H | [CH2]OC(=O)C(N)C(=O)NCC1CC1 + hydrogen atom, [H] | 421.7 |
| C-O | methoxy radical, C[O] + NC([C]=O)C(=O)NCC1CC1 | 424.6 |
| N-H | COC(=O)C([NH])C(=O)NCC1CC1 + hydrogen atom, [H] | 426.7 |
| C-H | COC(=O)C(N)C(=O)NC[C]1CC1 + hydrogen atom, [H] | 446.4 |
| C-H | COC(=O)C(N)C(=O)NCC1[CH]C1 + hydrogen atom, [H] | 455.4 |
| N-H | COC(=O)C(N)C(=O)[N]CC1CC1 + hydrogen atom, [H] | 466.1 |